Deprotonation enthalpies, computed (gas phase, 298.15 K, ±0.6 kcal/mol):

CNc1ccc(C(C)C)cc1

| ion formed | atom | deprotonation enthalpy (kcal/mol) |
| --- | --- | --- |
| C[N-]c1ccc(C(C)C)cc1 | N | 365.4 |

CNc1ccc(C)c(CCC2CCCC(CN)C2O)c1N

| ion formed | atom | deprotonation enthalpy (kcal/mol) |
| --- | --- | --- |
| CNc1ccc(C)c(CCC2CCCC(CN)C2[O-])c1N | O | 362.9 |
| CNc1ccc(C)c(CCC2CCCC(CN)C2O)c1[NH-] | N | 363.3 |
| C[N-]c1ccc(C)c(CCC2CCCC(CN)C2O)c1N | N | 364.7 |

CNc1ccc(C)cc1

| ion formed | atom | deprotonation enthalpy (kcal/mol) |
| --- | --- | --- |
| C[N-]c1ccc(C)cc1 | N | 366.5 |

CNc1ccc(F)[nH]1

| ion formed | atom | deprotonation enthalpy (kcal/mol) |
| --- | --- | --- |
| CNc1ccc(F)[n-]1 | N | 347.0 |
| C[N-]c1ccc(F)[nH]1 | N | 364.6 |

CNc1ccc(N)c(C#Cn2ncnn2)n1

| ion formed | atom | deprotonation enthalpy (kcal/mol) |
| --- | --- | --- |
| CNc1ccc([NH-])c(C#Cn2ncnn2)n1 | N | 351.6 |
| C[N-]c1ccc(N)c(C#Cn2ncnn2)n1 | N | 355.1 |

CNc1ccc(O)cc1

| ion formed | atom | deprotonation enthalpy (kcal/mol) |
| --- | --- | --- |
| CNc1ccc([O-])cc1 | O | 353.6 |
| C[N-]c1ccc(O)cc1 | N | 367.4 |

CNc1ccc(Sc2ccccc2)nc1

| ion formed | atom | deprotonation enthalpy (kcal/mol) |
| --- | --- | --- |
| C[N-]c1ccc(Sc2ccccc2)nc1 | N | 349.2 |

CNc1ccc([Si](C)(C)C)cc1C#CCl

| ion formed | atom | deprotonation enthalpy (kcal/mol) |
| --- | --- | --- |
| C[N-]c1ccc([Si](C)(C)C)cc1C#CCl | N | 355.9 |